A relaxed molecule, calculated positions (Å). Atoms in no particular order

atom x y z
C1 2.137 -0.635 -2.180
H2 1.498 1.314 -1.579
C3 -0.406 -0.854 1.957
C4 -1.261 1.771 2.314
H5 -0.035 -0.847 4.090
C6 -0.874 -0.741 -0.513
C7 -0.728 0.560 -2.594
H8 -1.805 0.346 -2.643
C9 1.920 -2.040 -1.840
N10 1.709 -3.132 -1.525
H11 3.193 -0.400 -2.047
C12 -1.278 1.193 1.052
H13 1.882 -0.472 -3.226
H14 -1.898 -0.820 -0.881
H15 -0.467 -1.752 -0.467
C16 1.281 0.283 -1.304
C17 -0.384 -0.294 3.231
H18 -1.616 1.775 0.205
H19 1.515 0.140 -0.251
C20 -0.813 1.011 3.381
N21 -0.137 0.046 -1.489
F22 -0.789 1.565 4.602
O23 -0.139 1.193 -3.449
H24 -1.584 2.787 2.479
H25 -0.068 -1.872 1.816
C26 -0.855 -0.122 0.862

Bonds of each atom but hydrogen, with their lengths:
C1: C9 1.462, H11 1.090, H13 1.089, C16 1.531
C3: C17 1.392, H25 1.082, C26 1.392
C4: C12 1.388, C20 1.384, H24 1.079
C6: H14 1.091, H15 1.091, N21 1.454, C26 1.508
C7: H8 1.099, N21 1.354, O23 1.216
C9: C1 1.462, N10 1.156
N10: C9 1.156
C12: C4 1.388, H18 1.082, C26 1.394
C16: C1 1.531, H2 1.089, H19 1.088, N21 1.450
C17: C3 1.392, H5 1.080, C20 1.382
C20: C4 1.384, C17 1.382, F22 1.341
N21: C6 1.454, C7 1.354, C16 1.450
F22: C20 1.341
O23: C7 1.216
C26: C3 1.392, C6 1.508, C12 1.394

Double bond: C7=O23
Triple bond: C9#N10
Aromatic bonds: C3:C17, C3:C26, C4:C12, C4:C20, C12:C26, C17:C20

SMILES: N#CCCN(C=O)Cc1ccc(F)cc1

Atoms in the order of the SMILES: N10, C9, C1, C16, N21, C7, O23, C6, C26, C12, C4, C20, F22, C17, C3